Proton affinities, calculated (isolated molecules, 298.15 K, from a machine-learned potential, ±0.5 kcal/mol)

CC(CC[N+](=O)[O-])C(=O)O:

| ion formed | atom | proton affinity (kcal/mol) |
| --- | --- | --- |
| CC(CC[N+](=O)[O-])C(O)=[OH+] | O | 200.0 |

COP(=O)(O)OCc1ccccc1:

| ion formed | atom | proton affinity (kcal/mol) |
| --- | --- | --- |
| COP(O)(=[OH+])OCc1ccccc1 | O | 214.9 |
| C[OH+]P(=O)(O)OCc1ccccc1 | O | 190.4 |
| COP(=O)(O)[OH+]Cc1ccccc1 | O | 187.4 |
| COP(=O)([OH2+])OCc1ccccc1 | O | 184.8 |

CS(=O)C(C#N)CBr:

| ion formed | atom | proton affinity (kcal/mol) |
| --- | --- | --- |
| CS(=[OH+])C(C#N)CBr | O | 199.5 |
| CS(=O)C(C#[NH+])CBr | N | 185.6 |